Vibrations (computed, gas phase, harmonic):

CN[C@H]1C[C@H](CC(C)C)N[C@H]2CC[C@](O)(S)C[C@]12NN, C14H30N4OS:

Frequencies (harmonic, cm-1): 15, 42, 56, 64, 79, 104, 127, 140, 156, 165, 179, 195, 226, 235, 257, 262, 267, 288, 291, 312, 324, 339, 354, 360, 370, 380, 404, 414, 425, 429, 439, 463, 476, 504, 515, 555, 626, 631, 649, 693, 736, 763, 774, 833, 839, 843, 848, 857, 886, 920, 927, 934, 940, 968, 977, 978, 988, 1007, 1019, 1044, 1047, 1062, 1098, 1106, 1130, 1135, 1141, 1149, 1153, 1162, 1176, 1189, 1193, 1204, 1219, 1228, 1229, 1244, 1261, 1273, 1297, 1317, 1325, 1328, 1345, 1352, 1357, 1364, 1368, 1371, 1379, 1390, 1396, 1400, 1404, 1408, 1418, 1422, 1456, 1473, 1480, 1483, 1489, 1495, 1497, 1501, 1502, 1505, 1506, 1508, 1511, 1518, 1533, 1680, 2690, 2954, 2981, 2989, 2994, 3021, 3024, 3027, 3039, 3041, 3050, 3053, 3059, 3062, 3066, 3084, 3095, 3100, 3100, 3107, 3108, 3110, 3112, 3134, 3417, 3497, 3511, 3524, 3576, 3809
Zero-point energy: 1180.7 kJ/mol
Entropy at 298.15 K (vibrations below 60 cm^-1 counted as 60): 632.7 J/(mol K)
Rotational constants (GHz): 0.472, 0.197, 0.176

CN[C@H]1C[C@H](CC(C)C)N[C@H]2CC[C@](O)(S)C[C@@]12NN, C14H30N4OS:

Frequencies (harmonic, cm-1): 31, 51, 61, 87, 94, 106, 140, 144, 169, 179, 189, 223, 232, 240, 258, 268, 276, 283, 302, 320, 336, 343, 346, 361, 374, 398, 406, 410, 423, 439, 458, 464, 476, 496, 524, 550, 584, 617, 701, 704, 748, 788, 792, 824, 841, 846, 855, 877, 895, 919, 928, 932, 952, 966, 974, 976, 981, 1017, 1033, 1053, 1054, 1064, 1076, 1104, 1110, 1129, 1139, 1146, 1157, 1164, 1170, 1187, 1194, 1202, 1204, 1217, 1238, 1242, 1262, 1279, 1294, 1305, 1314, 1324, 1332, 1343, 1354, 1364, 1369, 1370, 1381, 1382, 1388, 1395, 1406, 1407, 1414, 1423, 1456, 1472, 1475, 1481, 1484, 1493, 1495, 1499, 1501, 1505, 1506, 1512, 1516, 1517, 1528, 1696, 2703, 2920, 2965, 2992, 3014, 3019, 3023, 3024, 3027, 3028, 3034, 3046, 3056, 3062, 3079, 3081, 3088, 3096, 3101, 3108, 3111, 3115, 3119, 3127, 3443, 3514, 3516, 3524, 3543, 3794
Zero-point energy: 1181.7 kJ/mol
Entropy at 298.15 K (vibrations below 60 cm^-1 counted as 60): 622.6 J/(mol K)
Rotational constants (GHz): 0.572, 0.173, 0.163

CN[C@H]1C[C@H](CC(C)C)N[C@H]2CC[C@@](O)(S)C[C@]12NN, C14H30N4OS:

Frequencies (harmonic, cm-1): 32, 42, 70, 76, 88, 90, 127, 140, 160, 175, 182, 208, 217, 230, 235, 250, 250, 268, 275, 304, 308, 330, 334, 346, 366, 378, 384, 406, 417, 424, 438, 457, 468, 476, 518, 556, 582, 605, 641, 713, 746, 786, 808, 824, 831, 845, 862, 879, 880, 906, 925, 930, 960, 974, 983, 986, 1000, 1016, 1032, 1044, 1069, 1072, 1099, 1107, 1122, 1125, 1141, 1154, 1162, 1170, 1173, 1177, 1185, 1204, 1211, 1215, 1225, 1240, 1273, 1279, 1298, 1303, 1320, 1325, 1339, 1342, 1355, 1360, 1365, 1378, 1384, 1384, 1396, 1400, 1403, 1409, 1418, 1421, 1456, 1475, 1477, 1483, 1490, 1494, 1498, 1500, 1500, 1502, 1510, 1510, 1519, 1528, 1540, 1679, 2705, 2978, 2982, 2986, 2988, 3016, 3021, 3023, 3028, 3032, 3046, 3048, 3049, 3060, 3062, 3089, 3091, 3093, 3096, 3097, 3105, 3108, 3111, 3120, 3442, 3507, 3519, 3525, 3561, 3804
Zero-point energy: 1179.7 kJ/mol
Entropy at 298.15 K (vibrations below 60 cm^-1 counted as 60): 634.8 J/(mol K)
Rotational constants (GHz): 0.461, 0.197, 0.166

CN[C@H]1C[C@H](CC(C)C)N[C@H]2CC[C@@](O)(S)C[C@@]12NN, C14H30N4OS:

Frequencies (harmonic, cm-1): 50, 55, 69, 80, 102, 113, 139, 154, 164, 184, 190, 201, 222, 230, 236, 268, 270, 282, 293, 310, 320, 326, 351, 361, 379, 384, 410, 418, 431, 448, 452, 476, 501, 535, 581, 589, 635, 668, 682, 741, 749, 783, 799, 817, 836, 845, 854, 875, 913, 920, 931, 938, 951, 963, 978, 987, 998, 1013, 1024, 1045, 1055, 1073, 1076, 1098, 1108, 1131, 1132, 1142, 1154, 1161, 1176, 1186, 1202, 1208, 1217, 1225, 1247, 1250, 1277, 1280, 1300, 1325, 1333, 1337, 1345, 1355, 1364, 1370, 1377, 1381, 1386, 1394, 1394, 1405, 1409, 1417, 1426, 1459, 1464, 1474, 1480, 1483, 1489, 1491, 1493, 1496, 1502, 1504, 1506, 1511, 1513, 1515, 1529, 1638, 2704, 2932, 2989, 3000, 3008, 3023, 3027, 3030, 3034, 3036, 3045, 3055, 3065, 3068, 3077, 3086, 3098, 3104, 3105, 3109, 3113, 3117, 3120, 3130, 3430, 3449, 3506, 3538, 3545, 3568
Zero-point energy: 1183.7 kJ/mol
Entropy at 298.15 K (vibrations below 60 cm^-1 counted as 60): 620.9 J/(mol K)
Rotational constants (GHz): 0.414, 0.230, 0.186

CN[C@H]1C[C@H](CCCc2cccc([Si](C)(C)C)c2)C[C@H](C)N1, C19H34N2Si:

Frequencies (harmonic, cm-1): 8, 18, 25, 35, 60, 64, 82, 94, 112, 127, 156, 161, 164, 172, 176, 188, 189, 203, 210, 238, 252, 254, 257, 270, 279, 299, 347, 369, 375, 391, 410, 418, 428, 448, 498, 505, 518, 530, 610, 629, 676, 693, 700, 703, 715, 722, 739, 751, 766, 768, 776, 804, 821, 837, 861, 864, 871, 874, 878, 896, 918, 927, 934, 944, 964, 984, 997, 1014, 1018, 1023, 1061, 1084, 1099, 1103, 1120, 1130, 1138, 1150, 1155, 1163, 1174, 1195, 1203, 1210, 1221, 1238, 1243, 1276, 1284, 1287, 1293, 1301, 1303, 1313, 1337, 1347, 1350, 1357, 1365, 1369, 1384, 1392, 1405, 1407, 1410, 1420, 1441, 1456, 1457, 1457, 1460, 1468, 1470, 1473, 1477, 1482, 1488, 1491, 1493, 1499, 1503, 1507, 1509, 1510, 1516, 1535, 1619, 1640, 2984, 2988, 3009, 3011, 3021, 3024, 3025, 3027, 3030, 3036, 3038, 3043, 3049, 3051, 3066, 3075, 3079, 3080, 3085, 3101, 3102, 3106, 3107, 3109, 3112, 3112, 3118, 3126, 3136, 3162, 3169, 3191, 3490, 3536
Zero-point energy: 1313.8 kJ/mol
Entropy at 298.15 K (vibrations below 60 cm^-1 counted as 60): 708.2 J/(mol K)
Rotational constants (GHz): 0.326, 0.175, 0.141